Acidities (calculated, gas phase, 298.15 K, ±2 kJ/mol)

**COCOC(=O)CON=O**

| ion formed | atom | deprotonation enthalpy (kJ/mol) |
| --- | --- | --- |
| COCOC(=O)[CH-]ON=O | C | 1480 |

**N#CNNc1ccccc1**

| ion formed | atom | deprotonation enthalpy (kJ/mol) |
| --- | --- | --- |
| N#C[N-]Nc1ccccc1 | N | 1414 |
| N#CN[N-]c1ccccc1 | N | 1444 |

**O=C(O)C1CCN(S)C1**

| ion formed | atom | deprotonation enthalpy (kJ/mol) |
| --- | --- | --- |
| O=C(O)C1CCN([S-])C1 | S | 1408 |
| O=C([O-])C1CCN(S)C1 | O | 1419 |
| O=C(O)[C-]1CCN(S)C1 | C | 1515 |

**C=CCC(=NO)C(=O)O**

| ion formed | atom | deprotonation enthalpy (kJ/mol) |
| --- | --- | --- |
| C=CCC(=NO)C(=O)[O-] | O | 1417 |

**O=C1NC(=O)C(c2ccc(F)cc2)N1**

| ion formed | atom | deprotonation enthalpy (kJ/mol) |
| --- | --- | --- |
| O=C1[N-]C(=O)C(c2ccc(F)cc2)N1 | N | 1404 |
| O=C1[N-]C(c2ccc(F)cc2)C(=O)N1 | N | 1422 |
| O=c1[nH]c(=O)[c-](-c2ccc(F)cc2)[nH]1 | C | 1422 |

**CCCC(=O)c1cccc(Br)c1**

| ion formed | atom | deprotonation enthalpy (kJ/mol) |
| --- | --- | --- |
| CC[CH-]C(=O)c1cccc(Br)c1 | C | 1486 |

**COCNC(=O)NCNC(C)=O**

| ion formed | atom | deprotonation enthalpy (kJ/mol) |
| --- | --- | --- |
| COCNC(=O)NC[N-]C(C)=O | N | 1453 |
| COCNC(=O)[N-]CNC(C)=O | N | 1455 |
| COC[N-]C(=O)NCNC(C)=O | N | 1468 |
| [CH2-]C(=O)NCNC(=O)NCOC | C | 1512 |